# Proton affinities of CCC1OCCCC1F (calculated, gas phase, 298.15 K, from a machine-learned potential, ±2 kJ/mol)

ion formed	atom	proton affinity (kJ/mol)
CCC1[OH+]CCCC1F	O	824.1